## Calculated reaction thermochemistry (gas phase, 298.15 K, machine-learned potential, ±1 kcal/mol)

reaction                                                                                                                   heat of reaction (kcal/mol)
COC(CC(C)(C)C)(OC)c1ccc(C#N)cc1 + ClCl (chlorine) = COC(OC)(c1ccc(C#N)cc1)C(Cl)C(C)(C)C + Cl (hydrogen chloride)           -25.5
COC(CC(C)(C)C)(OC)c1ccc(C#N)cc1 + O[N+](=O)[O-] (nitric acid) = COC(CC(C)(C)C)(OC)c1ccc(C#N)c([N+](=O)[O-])c1 + O (water)  -23.9
COC(CC(C)(C)C)(OC)c1ccc(C#N)cc1 + C (methane) = CC(C)C (isobutane) + CCC(OC)(OC)c1ccc(C#N)cc1                              1.0
COC(CC(C)(C)C)(OC)c1ccc(C#N)cc1 + ClCl (chlorine) = COC(CC(C)(C)C)(OC)c1ccc(C#N)cc1Cl + Cl (hydrogen chloride)             -23.5